# Calculated isomers (gas phase, 298.15 K, from a machine-learned potential, ±0.2 kcal/mol)

## C7H10F2O3

isomer: ΔH relative to the lowest isomer listed (kcal/mol)
O=C(/C=C/[C@H](O)CCO)C(F)F: 0.0
O=C(/C=C\[C@H](O)CCO)C(F)F: 0.1

## C7H9FO2

CC(=O)O/C=C\[C@H]1C[C@@H]1F: 0.0
CC(=O)O/C=C\[C@H]1C[C@H]1F: 0.3
CC(=O)O/C=C/[C@H]1C[C@@H]1F: 0.6
CC(=O)O/C=C/[C@H]1C[C@H]1F: 0.9

## C9H11Br2F5N2O2

O=C(O)[C@H](N1C[C@@H](Br)CC[C@H]1Br)N(C(F)F)C(F)(F)F: 0.0
O=C(O)[C@H](N1C[C@H](Br)CC[C@@H]1Br)N(C(F)F)C(F)(F)F: 0.0
O=C(O)[C@H](N1C[C@H](Br)CC[C@H]1Br)N(C(F)F)C(F)(F)F: 0.5
O=C(O)[C@H](N1C[C@@H](Br)CC[C@@H]1Br)N(C(F)F)C(F)(F)F: 3.3

## C7H10ClNO

C=C[C@H](CCl)N/C=C\C=O: 0.0
C=C[C@H](CCl)N/C=C/C=O: 2.7